Computed enthalpies of isomers (gas phase, 298.15 K):

CHNO4 (±0.007 eV):

isomer,relative enthalpy (eV)
O=[N+]([O-])/C=[O+]/[O-],0.000
O=[N+]([O-])/C=[O+]\[O-],0.194

C7H14N2O (±0.02 eV):

isomer,relative enthalpy (eV)
NC(=O)[C@H]1CC[C@H](N)CC1,0.000
C=CCNC(=O)NC(C)C,0.761
NCCNC(=O)CC1CC1,1.381
C=CCNC(=O)CN(C)C,1.593
CN(C)CC(=O)NC1CC1,1.889
CN1CCC[C@@H](/C=N\O)C1,2.733
C=C[C@@H](N)O/C=C/N(C)C,2.914
C=CN1CCN(OC)CC1,3.645